Computed heats of reaction (gas phase, 298.15 K, from a machine-learned potential, ±3 kJ/mol):

| reaction | ΔH (kJ/mol) |
| --- | --- |
| N#CCCOC=CC(F)F + ClCl = N#CC(Cl)COC=CC(F)F + Cl | -90.5 |
| N#CCCOC=CC(F)F + O = N#CCCOC(O)CC(F)F | -71.6 |